Computed positions (Å), a relaxed molecule. Atoms in the order of the SMILES, hydrogens last

atom x y z
C1 2.92 -1.18 0.58
C2 2.21 -0.26 1.22
C3 0.83 -0.47 1.76
C4 -0.19 0.51 1.19
C5 -1.56 0.34 1.86
O6 -2.14 -0.93 1.63
C7 -0.35 0.43 -0.32
C8 -0.38 -0.79 -0.99
C9 -0.60 -0.84 -2.36
C10 -0.79 0.33 -3.09
C11 -0.76 1.56 -2.43
C12 -0.55 1.60 -1.06
H13 2.53 -2.17 0.41
H14 3.91 -0.96 0.20
H15 2.63 0.73 1.36
H16 0.51 -1.50 1.59
H17 0.84 -0.33 2.85
H18 0.14 1.53 1.42
H19 -1.44 0.42 2.94
H20 -2.23 1.14 1.53
H21 -2.31 -1.00 0.69
H22 -0.21 -1.71 -0.45
H23 -0.62 -1.80 -2.87
H24 -0.96 0.29 -4.15
H25 -0.91 2.47 -2.98
H26 -0.52 2.56 -0.55

Bonds of each atom but hydrogen, with their lengths:
C1: C2 1.33, H13 1.08, H14 1.08
C2: C1 1.33, C3 1.50, H15 1.08
C3: C2 1.50, C4 1.53, H16 1.09, H17 1.10
C4: C3 1.53, C5 1.53, C7 1.52, H18 1.10
C5: C4 1.53, O6 1.41, H19 1.09, H20 1.09
O6: C5 1.41, H21 0.96
C7: C4 1.52, C8 1.39, C12 1.40
C8: C7 1.39, C9 1.39, H22 1.08
C9: C8 1.39, C10 1.39, H23 1.09
C10: C9 1.39, C11 1.40, H24 1.07
C11: C10 1.40, C12 1.39, H25 1.07
C12: C7 1.40, C11 1.39, H26 1.09

Double bond: C1=C2
Aromatic bonds: C7:C8, C7:C12, C8:C9, C9:C10, C10:C11, C11:C12

SMILES: C=CC[C@H](CO)c1ccccc1